**Calculated conformers (gas phase, atoms numbered as in the SMILES, hydrogens last, ±0.4 kJ/mol)**

**C#CC[C@@H]1C=C[C@H](C(=O)OC)C=C1**

conformer: shape | relative energy (kJ/mol)
1: C2-C3-C4-C5 -175°; C6-C7-C8-O9 -8°; C7-C8-O10-C11 179° | 0.00
2: C2-C3-C4-C5 -173°; C6-C7-C8-O9 -119°; C7-C8-O10-C11 -179° | 0.64
3: C2-C3-C4-C5 -63°; C6-C7-C8-O9 -11°; C7-C8-O10-C11 178° | 0.64
4: C2-C3-C4-C5 61°; C6-C7-C8-O9 3°; C7-C8-O10-C11 -179° | 2.72

**C#CC[C@@H]1C=C[C@@H](C(=O)OC)C=C1**

1: C2-C3-C4-C5 -62°; C6-C7-C8-O9 118°; C7-C8-O10-C11 179° | 0.00
2: C2-C3-C4-C5 -62°; C6-C7-C8-O9 5°; C7-C8-O10-C11 -179° | 0.45
3: C2-C3-C4-C5 63°; C6-C7-C8-O9 4°; C7-C8-O10-C11 -180° | 2.08
4: C2-C3-C4-C5 -174°; C6-C7-C8-O9 176°; C7-C8-O10-C11 180° | 2.58

**C#CC[C@@H]1C=C[C@@H](C(C)C)C=C1**

1: C2-C3-C4-C5 -62°; C6-C7-C8-C9 59° | 0.00
2: C2-C3-C4-C5 -62°; C6-C7-C8-C9 65° | 0.00
3: C2-C3-C4-C5 63°; C6-C7-C8-C9 66° | 3.09
4: C2-C3-C4-C5 -62°; C6-C7-C8-C9 -57° | 3.92
5: C2-C3-C4-C5 62°; C6-C7-C8-C9 -179° | 7.33

**C#CC[C@@H]1C=C[C@H](C(N)=O)C=C1**

1: C2-C3-C4-C5 64°; C6-C7-C8-N9 -79°; C7-C8-N9-H20 11° | 0.00
2: C2-C3-C4-C5 -175°; C6-C7-C8-N9 -101°; C7-C8-N9-H20 2° | 4.67
3: C2-C3-C4-C5 -62°; C6-C7-C8-N9 110°; C7-C8-N9-H20 -175° | 12.21
4: C2-C3-C4-C5 61°; C6-C7-C8-N9 171°; C7-C8-N9-H20 -179° | 18.41

**C#CC[C@@H]1C=C[C@H]([C@H]2CO2)C=C1**

1: C2-C3-C4-C5 -61°; C6-C7-C8-C9 93° | 0.00
2: C2-C3-C4-C5 -174°; C6-C7-C8-C9 91° | 0.46
3: C2-C3-C4-C5 63°; C6-C7-C8-C9 92° | 0.77
4: C2-C3-C4-C5 63°; C6-C7-C8-C9 -29° | 1.72
5: C2-C3-C4-C5 -175°; C6-C7-C8-C9 -30° | 1.75

**C#CC[C@@H]1C=C[C@@H]([C@H]2CO2)C=C1**

1: C2-C3-C4-C5 -174°; C6-C7-C8-C9 -144° | 0.00
2: C2-C3-C4-C5 -61°; C6-C7-C8-C9 -145° | 0.45
3: C2-C3-C4-C5 -61°; C6-C7-C8-C9 96° | 1.74
4: C2-C3-C4-C5 63°; C6-C7-C8-C9 -142° | 2.90
5: C2-C3-C4-C5 63°; C6-C7-C8-C9 97° | 4.44